# Tautomers (computed, gas phase, 298.15 K, ±0.02 eV)

| tautomer A | tautomer B | ΔH (A to B) (eV) | ΔG (A to B) (eV) |
| --- | --- | --- | --- |
| CC(=O)C=C=CC(F)(F)F | C=C(O)C=C=CC(F)(F)F | 0.485 | 0.507 |